Deprotonation enthalpies (calculated, isolated molecules, 298.15 K, ±0.5 kcal/mol)

COC(=O)c1cc(C(C)C)n[nH]1:

ion formed	atom	deprotonation enthalpy (kcal/mol)
COC(=O)c1cc(C(C)C)n[n-]1	N	345.2

COCc1cc(C(=O)OC)n[nH]1:

ion formed	atom	deprotonation enthalpy (kcal/mol)
COCc1cc(C(=O)OC)n[n-]1	N	339.7

CC(=O)NCCl:

ion formed	atom	deprotonation enthalpy (kcal/mol)
[CH2-]C(=O)NCCl	C	364.8